Bond strengths, computed (gas phase, 298.15 K, machine-learned potential, ±2 kJ/mol):

**CC(=O)Oc1ccc(C=O)cn1**

| bond | radicals formed | bond dissociation enthalpy (kJ/mol) |
| --- | --- | --- |
| C-C | [CH3] + O=[C]Oc1ccc(C=O)cn1 | 387.2 |
| C-O | C[C]=O + [O]c1ccc(C=O)cn1 | 339.4 |
| C-O | CC([O])=O + O=Cc1cc[c]nc1 | 412.5 |
| C-C | CC(=O)Oc1cc[c]cn1 + [CH]=O | 417.0 |
| C-H | [CH2]C(=O)Oc1ccc(C=O)cn1 + [H] | 411.9 |
| C-H | CC(=O)Oc1[c]cc(C=O)cn1 + [H] | 479.1 |
| C-H | CC(=O)Oc1c[c]c(C=O)cn1 + [H] | 476.5 |
| C-H | CC(=O)Oc1ccc([C]=O)cn1 + [H] | 381.3 |
| C-H | CC(=O)Oc1ccc(C=O)[c]n1 + [H] | 453.6 |

**CS(=O)(=O)c1ccccc1C(=O)O**

| bond | radicals formed | bond dissociation enthalpy (kJ/mol) |
| --- | --- | --- |
| C-S | [CH3] + O=C(O)c1ccccc1[S](=O)=O | 301.9 |
| C-S | C[S](=O)=O + O=C(O)c1[c]cccc1 | 329.5 |
| C-C | CS(=O)(=O)c1[c]cccc1 + O=[C]O | 431.9 |
| C-O | CS(=O)(=O)c1ccccc1[C]=O + [OH] | 452.0 |
| C-H | [CH2]S(=O)(=O)c1ccccc1C(=O)O + [H] | 435.8 |
| C-H | CS(=O)(=O)c1[c]cccc1C(=O)O + [H] | 481.5 |
| C-H | CS(=O)(=O)c1c[c]ccc1C(=O)O + [H] | 474.5 |
| C-H | CS(=O)(=O)c1cc[c]cc1C(=O)O + [H] | 474.2 |
| C-H | CS(=O)(=O)c1ccc[c]c1C(=O)O + [H] | 476.9 |
| O-H | CS(=O)(=O)c1ccccc1C([O])=O + [H] | 462.3 |